Calculated enthalpies of homolysis (isolated molecules, 298.15 K, from a machine-learned potential, ±0.6 kcal/mol):

O=[N+]([O-])c1cccc(OCC(F)(F)F)c1

bond,radicals formed,enthalpy of homolysis (kcal/mol)
C-O,O=[N+]([O-])c1c[c]ccc1 + [O]CC(F)(F)F,102.0
C-O,[O]c1cccc([N+](=O)[O-])c1 + [CH2]C(F)(F)F,67.9
C-C,[CH2]Oc1cccc([N+](=O)[O-])c1 + F[C](F)F,94.8
C-F,O=[N+]([O-])c1cccc(OC[C](F)F)c1 + [F] (fluorine atom),126.9
C-H,O=[N+]([O-])c1[c]ccc(OCC(F)(F)F)c1 + [H] (hydrogen atom),116.6
C-H,O=[N+]([O-])c1c[c]cc(OCC(F)(F)F)c1 + [H] (hydrogen atom),113.7
C-H,O=[N+]([O-])c1cc[c]c(OCC(F)(F)F)c1 + [H] (hydrogen atom),114.0
C-H,O=[N+]([O-])c1cccc(O[CH]C(F)(F)F)c1 + [H] (hydrogen atom),98.3
C-H,O=[N+]([O-])c1[c]c(OCC(F)(F)F)ccc1 + [H] (hydrogen atom),115.7
C-N,O=[N+][O-] + FC(F)(F)COc1c[c]ccc1,73.1

O=[N+]([O-])c1cccc(OCC2CC2)c1

bond,radicals formed,enthalpy of homolysis (kcal/mol)
C-O,O=[N+]([O-])c1c[c]ccc1 + [O]CC1CC1,102.9
C-O,[O]c1cccc([N+](=O)[O-])c1 + [CH2]C1CC1,68.1
C-C,[CH2]Oc1cccc([N+](=O)[O-])c1 + [CH]1CC1,98.2
C-H,O=[N+]([O-])c1[c]ccc(OCC2CC2)c1 + [H] (hydrogen atom),116.4
C-H,O=[N+]([O-])c1c[c]cc(OCC2CC2)c1 + [H] (hydrogen atom),113.4
C-H,O=[N+]([O-])c1cc[c]c(OCC2CC2)c1 + [H] (hydrogen atom),113.7
C-H,O=[N+]([O-])c1cccc(O[CH]C2CC2)c1 + [H] (hydrogen atom),95.3
C-H,O=[N+]([O-])c1cccc(OC[C]2CC2)c1 + [H] (hydrogen atom),107.5
C-H,O=[N+]([O-])c1cccc(OCC2[CH]C2)c1 + [H] (hydrogen atom),109.1
C-H,O=[N+]([O-])c1[c]c(OCC2CC2)ccc1 + [H] (hydrogen atom),115.4
C-N,O=[N+][O-] + [c]1cccc(OCC2CC2)c1,73.9

O=[N+]([O-])c1cccc(OCCO)c1

bond,radicals formed,enthalpy of homolysis (kcal/mol)
C-O,O=[N+]([O-])c1c[c]ccc1 + [O]CCO,103.0
C-O,[O]c1cccc([N+](=O)[O-])c1 + [CH2]CO,71.5
C-C,[CH2]Oc1cccc([N+](=O)[O-])c1 + [CH2]O,86.7
C-O,[CH2]COc1cccc([N+](=O)[O-])c1 + [OH] (hydroxyl radical),95.7
C-H,O=[N+]([O-])c1[c]ccc(OCCO)c1 + [H] (hydrogen atom),116.5
C-H,O=[N+]([O-])c1c[c]cc(OCCO)c1 + [H] (hydrogen atom),113.5
C-H,O=[N+]([O-])c1cc[c]c(OCCO)c1 + [H] (hydrogen atom),113.8
C-H,O=[N+]([O-])c1cccc(O[CH]CO)c1 + [H] (hydrogen atom),98.2
C-H,O=[N+]([O-])c1cccc(OC[CH]O)c1 + [H] (hydrogen atom),95.8
O-H,[O]CCOc1cccc([N+](=O)[O-])c1 + [H] (hydrogen atom),107.2
C-H,O=[N+]([O-])c1[c]c(OCCO)ccc1 + [H] (hydrogen atom),115.6
C-N,O=[N+][O-] + OCCOc1c[c]ccc1,73.5

O=[N+]([O-])c1cccc(OCCl)c1

bond,radicals formed,enthalpy of homolysis (kcal/mol)
C-O,O=[N+]([O-])c1c[c]ccc1 + [O]CCl,100.2
C-O,[O]c1cccc([N+](=O)[O-])c1 + [CH2]Cl,67.9
C-Cl,[CH2]Oc1cccc([N+](=O)[O-])c1 + [Cl] (chlorine atom),82.5
C-H,O=[N+]([O-])c1[c]ccc(OCCl)c1 + [H] (hydrogen atom),116.5
C-H,O=[N+]([O-])c1c[c]cc(OCCl)c1 + [H] (hydrogen atom),113.7
C-H,O=[N+]([O-])c1cc[c]c(OCCl)c1 + [H] (hydrogen atom),113.8
C-H,O=[N+]([O-])c1cccc(O[CH]Cl)c1 + [H] (hydrogen atom),97.2
C-H,O=[N+]([O-])c1[c]c(OCCl)ccc1 + [H] (hydrogen atom),115.8
C-N,O=[N+][O-] + ClCOc1c[c]ccc1,73.1